# Reaction energies, calculated (isolated molecules, 298.15 K, ±0.6 to 1.2 kcal/mol)

reaction: type, ΔH (kcal/mol), ΔG (kcal/mol), log10 K
- Cc1cncc(C(O)c2cc(Cl)ccc2N(C)c2ccccc2)c1 + Cl = Cc1cncc(C(O)c2ccccc2N(C)c2ccccc2)c1 + ClCl: reverse of the chlorination of the aromatic ring, 28.6, 27.2, -20.0
- Cc1cncc(C(O)c2c(Cl)cccc2N(C)c2ccccc2)c1 + Cl = Cc1cncc(C(O)c2ccccc2N(C)c2ccccc2)c1 + ClCl: reverse of the chlorination of the aromatic ring, 26.3, 25.2, -18.5
- CSc1nncn1CSc1ccc(Cl)c2c1CNCN2 + Cl = CSc1nncn1CSc1cccc2c1CNCN2 + ClCl: reverse of the chlorination of the aromatic ring, 30.7, 29.9, -21.9
- CS(=O)c1nncn1CSc1cccc2c1CNCN2 + O = CSc1nncn1CSc1cccc2c1CNCN2 + OO: reverse of the oxidation of the sulfur atom with hydrogen peroxide, 47.5, 45.6, -33.4
- CC(=O)OCNC=O + CCSC = CSCC(=O)NCOC(C)=O + C: reverse of the exchange of groups with methane, -8.1, -5.7, 4.2
- CC(=O)OCNC(=O)CSCCl + Cl = CSCC(=O)NCOC(C)=O + ClCl: reverse of the chlorination of a saturated carbon, 26.5, 25.3, -18.5
- CC(C)(N)C#N + CCN = CC(N)(C#N)CCN + C: reverse of the exchange of groups with methane, -4.2, -1.6, 1.2
- N#CC(N)(CCl)CCN + Cl = CC(N)(C#N)CCN + ClCl: reverse of the chlorination of a saturated carbon, 24.5, 23.8, -17.4
- CCS(N)(=O)=O + COC=O = COC(=O)CS(N)(=O)=O + C: reverse of the exchange of groups with methane, -5.6, -3.2, 2.3
- COC(C)=O + CS(N)(=O)=O = COC(=O)CS(N)(=O)=O + C: reverse of the exchange of groups with methane, 0.5, 3.7, -2.7
- CC + O=COc1cc(F)[nH]n1 = CC(=O)Oc1cc(F)[nH]n1 + C: reverse of the exchange of groups with methane, -10.4, -10.1, 7.4
- O=C(CCl)Oc1cc(F)[nH]n1 + Cl = CC(=O)Oc1cc(F)[nH]n1 + ClCl: reverse of the chlorination of a saturated carbon, 22.5, 21.7, -15.9
- CSc1nccnc1N + 2 O = CSc1nccnc1[N+](=O)[O-] + 3 [H][H]: reverse of the reduction of the nitro group with hydrogen, 122.9, 120.0, -88.0
- CSc1nc([N+](=O)[O-])cnc1[N+](=O)[O-] + O = CSc1nccnc1[N+](=O)[O-] + O[N+](=O)[O-]: reverse of the nitration of the aromatic ring with nitric acid, 23.1, 22.7, -16.6
- CC(=O)Oc1cc([N+](=O)[O-])c(Cl)[nH]1 + O = CC(=O)Oc1ccc(Cl)[nH]1 + O[N+](=O)[O-]: reverse of the nitration of the aromatic ring with nitric acid, 27.2, 25.7, -18.8
- CC(=O)Oc1[nH]c(Cl)cc1[N+](=O)[O-] + O = CC(=O)Oc1ccc(Cl)[nH]1 + O[N+](=O)[O-]: reverse of the nitration of the aromatic ring with nitric acid, 27.6, 26.1, -19.1
- COCC(O)CC(C=O)[N+](=O)[O-] = COCC=CC(C=O)[N+](=O)[O-] + O: reverse of the addition of water to the C=C bond, 14.1, 2.0, -1.5
- CN=CC(C=CCOC)[N+](=O)[O-] + O = COCC=CC(C=O)[N+](=O)[O-] + CN: reverse of the imine formation with methylamine, 7.5, 6.0, -4.4
- CS(=O)CC(N)=O + N#N = CS(=O)CC(=O)N=[N+]=[N-] + [H][H]: reverse of the reduction of the azide with hydrogen, 88.6, 90.2, -66.1
- CC(=O)N=[N+]=[N-] + CS(C)=O = CS(=O)CC(=O)N=[N+]=[N-] + C: reverse of the exchange of groups with methane, 0.4, 3.2, -2.4
- Clc1cc(C2CC2)nc(Cl)n1 + Cl = Clc1nccc(C2CC2)n1 + ClCl: reverse of the chlorination of the aromatic ring, 30.3, 29.7, -21.8
- Clc1nccc(C2(Cl)CC2)n1 + Cl = Clc1nccc(C2CC2)n1 + ClCl: reverse of the chlorination of a saturated carbon, 27.4, 26.4, -19.4
- NNc1ncn(C(=O)CCl)n1 + Cl = CC(=O)n1cnc(NN)n1 + ClCl: reverse of the chlorination of a saturated carbon, 22.5, 21.9, -16.1
- CC(=O)n1nc(NN)nc1[N+](=O)[O-] + O = CC(=O)n1cnc(NN)n1 + O[N+](=O)[O-]: reverse of the nitration of the aromatic ring with nitric acid, 15.0, 13.9, -10.2